Electron affinities of radicals, computed (isolated molecules, 298.15 K, machine-learned potential, ±2 kJ/mol):

| radical | anion | electron affinity (kJ/mol) |
| --- | --- | --- |
| CC#CC(O)(O)[CH]C(=O)O | CC#CC(O)(O)[CH-]C(=O)O | 239.1 |
| CC#CC([O])(O)CSC | CC#CC([O-])(O)CSC | 282.4 |
| CC#CCC([O])(O)C(F)F | CC#CCC([O-])(O)C(F)F | 301.0 |
| CC#CC([O])(O)Cc1ccc(C(F)(F)F)cc1 | CC#CC([O-])(O)Cc1ccc(C(F)(F)F)cc1 | 307.8 |
| CC#CC(O)(O)CC([O])=O | CC#CC(O)(O)CC(=O)[O-] | 402.1 |